Calculated bond dissociation enthalpy by substituent (gas phase, 298.15 K, ±3 kJ/mol)

substituent: molecule, product, bond dissociation enthalpy (kJ/mol)
- ethyl: CCc1nc2ccc(S(C)(=O)=O)cc2[nH]1, CCc1nc2ccc(S(C)(=O)=O)[c]c2[nH]1 + [H], 482
- vinyl: C=Cc1nc2ccc(S(C)(=O)=O)cc2[nH]1, C=Cc1nc2ccc(S(C)(=O)=O)[c]c2[nH]1 + [H], 483
- methoxycarbonyl: COC(=O)c1nc2ccc(S(C)(=O)=O)cc2[nH]1, COC(=O)c1nc2ccc(S(C)(=O)=O)[c]c2[nH]1 + [H], 484
- bromo: CS(=O)(=O)c1ccc2nc(Br)[nH]c2c1, CS(=O)(=O)c1[c]c2[nH]c(Br)nc2cc1 + [H], 484
- methylsulfonyl: CS(=O)(=O)c1ccc2nc(S(C)(=O)=O)[nH]c2c1, CS(=O)(=O)c1[c]c2[nH]c(S(C)(=O)=O)nc2cc1 + [H], 485